Conformers of O=CCOCCCl, computed (gas phase, atoms numbered as in the SMILES, hydrogens last, ±0.004 eV)

conformer	shape	ΔE (eV)
1	O1-C2-C3-O4 -176°; C2-C3-O4-C5 -178°; C3-O4-C5-C6 -179°; O4-C5-C6-Cl7 -180°	0.000
2	O1-C2-C3-O4 -3°; C2-C3-O4-C5 75°; C3-O4-C5-C6 -177°; O4-C5-C6-Cl7 -177°	0.009
3	O1-C2-C3-O4 175°; C2-C3-O4-C5 179°; C3-O4-C5-C6 -176°; O4-C5-C6-Cl7 69°	0.016
4	O1-C2-C3-O4 -161°; C2-C3-O4-C5 74°; C3-O4-C5-C6 -179°; O4-C5-C6-Cl7 180°	0.023
5	O1-C2-C3-O4 6°; C2-C3-O4-C5 -94°; C3-O4-C5-C6 78°; O4-C5-C6-Cl7 175°	0.056